Computed electron affinities of radicals (gas phase, 298.15 K, ±1.9 kJ/mol):

radical	anion	electron affinity (kJ/mol)
[NH]C1=CC2CCC1C2	[NH-]C1=CC2CCC1C2	112.1